# Deprotonation enthalpies (calculated, isolated molecules, 298.15 K, machine-learned potential, ±0.4 kcal/mol)

## C#CC=CC#CC

ion formed,atom,deprotonation enthalpy (kcal/mol)
[C-]#CC=CC#CC,C,369.8

## NC(=O)COCBr

ion formed,atom,deprotonation enthalpy (kcal/mol)
[NH-]C(=O)COCBr,N,349.4
NC(=O)[CH-]OCBr,C,365.5